Heats of reaction (computed, isolated molecules, 298.15 K, machine-learned potential, ±2 kJ/mol)

reaction	reaction enthalpy (kJ/mol)	ΔG (kJ/mol)	log10 K
CS(=O)CN=C=O + chlorine, ClCl -> CS(=O)C(Cl)N=C=O + hydrogen chloride, Cl	-112.7	-110.1	19.3
CS(=O)CN=C=O + chlorine, ClCl -> O=C=NCS(=O)CCl + hydrogen chloride, Cl	-104.8	-102.4	17.9
CSCN=C=O + chlorine, ClCl -> CSC(Cl)N=C=O + hydrogen chloride, Cl	-113.3	-109.5	19.2
CSCN=C=O + chlorine, ClCl -> O=C=NCSCCl + hydrogen chloride, Cl	-107.8	-104.8	18.4
CSCN=C=O + hydrogen peroxide, OO -> CS(=O)CN=C=O + water, O	-218.7	-209.7	36.7
N#CCN=C=O + water, O -> NC(=O)CN=C=O	-98.1	-50.6	8.9
N#CCN=C=O + chlorine, ClCl -> N#CC(Cl)N=C=O + hydrogen chloride, Cl	-97.3	-93.4	16.4
N#CCN=C=O + methane, C -> hydrogen cyanide, C#N + CCN=C=O	9.7	9.2	-1.6
N#CCN=C=O + methane, C -> acetonitrile, CC#N + CN=C=O	-16.3	-21.4	3.7